Dissociation curves (calculated, isolated molecules, molecules kept rigid in the shapes that they have in contact, zero with the same shapes far apart, ±0.4 kJ/mol)

**O[C@@H]([SiH3])CBr and FC(F)F, Br···C**

| distance (Å) | interaction energy (kJ/mol) |
| --- | --- |
| 3.44 | -14 |
| 3.64 | -21 |
| 3.84 | -23 |
| 4.04 | -22 |
| 4.24 | -20 |
| 4.54 | -16 |
| 4.84 | -12 |
| 5.34 | -7 |
| 5.84 | -4 |
| 6.84 | -2 |
| 7.84 | -1 |
| 9.84 | 0 |

**COC=O and C1CO1, C···O**

| distance (Å) | interaction energy (kJ/mol) |
| --- | --- |
| 2.73 | -7 |
| 2.93 | -17 |
| 3.13 | -19 |
| 3.33 | -18 |
| 3.53 | -16 |
| 3.83 | -12 |
| 4.13 | -9 |
| 4.63 | -5 |
| 5.13 | -3 |
| 6.13 | -2 |
| 7.13 | -1 |
| 9.13 | 0 |

**NC=C=O and CSC, H···S**

| distance (Å) | interaction energy (kJ/mol) |
| --- | --- |
| 2.23 | -12 |
| 2.43 | -22 |
| 2.63 | -24 |
| 2.83 | -23 |
| 3.03 | -20 |
| 3.33 | -16 |
| 3.63 | -12 |
| 4.13 | -7 |
| 4.63 | -4 |
| 5.63 | -2 |
| 6.63 | -1 |
| 8.63 | 0 |

**C#CCC1CC1 and C=C, C···C**

| distance (Å) | interaction energy (kJ/mol) |
| --- | --- |
| 3.31 | -6 |
| 3.51 | -10 |
| 3.71 | -10 |
| 3.91 | -10 |
| 4.11 | -9 |
| 4.41 | -7 |
| 4.71 | -5 |
| 5.21 | -3 |
| 5.71 | -2 |
| 6.71 | -1 |
| 7.71 | 0 |
| 9.71 | 0 |

**C/C(Br)=C/CN and C1CCOC1, Br···H**

| distance (Å) | interaction energy (kJ/mol) |
| --- | --- |
| 2.69 | -16 |
| 2.89 | -25 |
| 3.09 | -28 |
| 3.29 | -26 |
| 3.49 | -23 |
| 3.79 | -18 |
| 4.09 | -14 |
| 4.59 | -8 |
| 5.09 | -5 |
| 6.09 | -2 |
| 7.09 | -1 |
| 9.09 | 0 |

**PCS and C1CO1, S···O**

| distance (Å) | interaction energy (kJ/mol) |
| --- | --- |
| 3.06 | -9 |
| 3.26 | -18 |
| 3.46 | -20 |
| 3.66 | -19 |
| 3.86 | -17 |
| 4.16 | -13 |
| 4.46 | -9 |
| 4.96 | -6 |
| 5.46 | -3 |
| 6.46 | -1 |
| 7.46 | -1 |
| 9.46 | 0 |